Isomers, computed (gas phase, 298.15 K)

**C7H11NO4 (±0.02 eV)**

isomer,enthalpy above the lowest of these (eV)
CC(=O)CNC(=O)OCC(C)=O,0.000
CC(=O)CC(=N)OCCC(=O)O,0.117
CC(=O)CCOC(=N)CC(=O)O,0.172
CC(=O)CCC(=N)OCC(=O)O,0.184
C=CCOC(=O)NCOC(C)=O,0.186
C=CCNC(=O)OCOC(C)=O,0.257
O=C(O)CNC(=O)OCC1CC1,0.266
O=C(O)COC(=O)NCC1CC1,0.329
CC(=O)CC(=N)OCOC(C)=O,0.429
C=CCOC(=O)NCC(=O)OC,0.479
C=CCNC(=O)OCC(=O)OC,0.531
CC(=O)OCC(=N)OC[C@@H]1CO1,1.830

**C10H20N2O4 (±0.011 eV)**

isomer,enthalpy above the lowest of these (eV)
CO[C@@H]1[C@@H](CN)CC[C@](O)(C(N)=O)[C@H]1CO,0.000
CO[C@@H]1[C@@H](CN)CC[C@@](O)(C(N)=O)[C@@H]1CO,0.028
CO[C@@H]1[C@@H](CN)CC[C@@](O)(C(N)=O)[C@H]1CO,0.063
CO[C@@H]1[C@@H](CN)CC[C@](O)(C(N)=O)[C@@H]1CO,0.153

**C11H11F3N2 (±0.03 eV)**

isomer,enthalpy above the lowest of these (eV)
N#CC[C@@H](N)Cc1ccc(C(F)(F)F)cc1,0.000
N#CCC[C@@H](N)c1ccc(C(F)(F)F)cc1,0.034
N#C[C@@H](CN)Cc1ccc(C(F)(F)F)cc1,0.108

**C13H14O3 (±0.011 eV)**

isomer,enthalpy above the lowest of these (eV)
CC(=O)[C@@H]1C[C@@H](Cc2ccccc2)OC1=O,0.000
CC(=O)[C@@H]1C[C@H](Cc2ccccc2)OC1=O,0.032

**C11H11NO3 (±0.03 eV)**

isomer,enthalpy above the lowest of these (eV)
NC(=O)/C=C/c1cccc(CC(=O)O)c1,0.000
CC(=O)CNC(=O)c1cccc(C=O)c1,0.505
O=C(O)C/C=C/C(=O)Cc1ccncc1,0.989
CC(=O)/C=N/C(=O)COc1ccccc1,1.863

**C6H7ClO2S (±0.009 eV)**

isomer,enthalpy above the lowest of these (eV)
C=C[C@@H](S/C=C\Cl)C(=O)O,0.000
C=C[C@@H](S/C=C/Cl)C(=O)O,0.044